**Calculated geometry and vibrations of C(#C[C@H]1CC[C@H]2CCCC[C@@H]2c2ccccc21)c1ccccc1, C23H24 (gas phase, Å, at the energy minimum)**

Frequencies (harmonic, cm-1): 4, 17, 27, 70, 79, 98, 113, 145, 161, 192, 228, 264, 274, 308, 330, 340, 356, 377, 407, 410, 419, 439, 449, 482, 508, 525, 535, 554, 579, 590, 631, 635, 647, 702, 719, 754, 768, 778, 779, 799, 816, 850, 858, 866, 876, 895, 908, 931, 933, 960, 967, 980, 989, 997, 1002, 1005, 1015, 1018, 1044, 1056, 1065, 1076, 1080, 1096, 1104, 1121, 1131, 1143, 1149, 1173, 1177, 1196, 1202, 1213, 1227, 1238, 1260, 1269, 1273, 1284, 1290, 1307, 1319, 1325, 1326, 1339, 1352, 1352, 1357, 1368, 1375, 1385, 1387, 1388, 1398, 1412, 1477, 1486, 1487, 1491, 1495, 1495, 1504, 1508, 1526, 1530, 1619, 1626, 1649, 1651, 2288, 2991, 3008, 3013, 3017, 3019, 3022, 3032, 3037, 3052, 3062, 3071, 3073, 3074, 3079, 3097, 3167, 3182, 3183, 3190, 3195, 3199, 3204, 3205, 3212
Zero-point energy: 11.086 eV
Entropy at 298.15 K (vibrations below 60 cm^-1 counted as 60): 585.2 J/(mol K)
Rotational constants (GHz): 0.343, 0.169, 0.143

47
C(#C[C@H]1CC[C@H]2CCCC[C@@H]2c2ccccc21)c1ccccc1 C23H24
C -1.2761 -1.5492 -1.6148
C 1.8697 -1.0851 1.4054
H -3.0250 -0.4957 -0.9239
H -0.4695 -1.0516 -2.1534
C -1.4507 0.8404 -0.8945
C 3.0613 -1.0857 0.4545
C 0.5677 -1.2418 0.6250
H 1.8037 -3.5312 -1.6537
C -1.8785 -1.3675 3.5590
C 0.5516 5.8588 -1.4760
H -0.0386 3.0578 -3.2972
H 1.8436 -0.1630 1.9896
H -0.5784 -3.5778 -1.6659
C 1.7810 -2.5801 -1.1166
H -0.8058 3.7908 0.8460
H 1.9820 -1.9127 2.1125
C 0.5089 5.0072 -2.5753
H -1.8580 -1.5704 4.6205
H 3.9271 -2.3424 -1.0764
H 2.9855 -0.2234 -0.2147
C 0.0774 5.4205 -0.2436
C -1.9030 -0.8426 0.8184
C 3.0944 -2.3661 -0.3719
H 0.7083 -3.3751 0.5512
C -1.0068 1.9536 -1.0612
H 3.2675 -3.2161 0.2952
C -0.0036 3.7232 -2.4465
H -4.0113 -0.5735 1.0606
H 1.6600 -1.7939 -1.8692
C -1.9639 -0.5146 -0.6666
H 0.8763 5.3436 -3.5344
H -2.0073 -1.8463 -2.3666
C -3.0800 -0.8108 1.5593
H 3.9913 -0.9730 1.0140
C -0.6972 -1.4059 2.8229
C -0.7376 -2.7964 -0.9189
H 0.1080 6.0776 0.6139
H 0.5412 -0.4234 -0.1040
H 0.2292 -1.6391 3.3287
C -0.6880 -1.1459 1.4541
H -4.0001 -1.0374 3.4863
C 0.5798 -2.5601 -0.1718
H -1.4932 -3.1768 -0.2288
H 0.9518 6.8571 -1.5794
C -0.4367 4.1382 -0.1084
C -0.4817 3.2761 -1.2100
C -3.0763 -1.0700 2.9263